Geometry (computed, isolated molecules, Å, at the energy minimum)

21
C7H10ClNO2
H 0.9277 -0.1922 1.8922
H 0.9228 -1.5488 -1.9255
H 1.0155 0.7982 -2.7871
C -0.4932 -1.6844 1.2449
C -0.1243 -0.2506 1.6076
C 0.5404 -1.2002 -0.9735
H 0.3708 2.1424 -1.8339
H 1.6019 0.5721 -0.4390
H -1.5804 -1.8023 1.2402
O 0.9904 2.5325 0.8039
C 0.5889 0.2859 -0.7381
H -0.1173 -2.3625 2.0119
H -0.7240 0.1032 2.4452
H 0.0428 -3.1288 -0.3516
O -1.1262 2.6652 1.2510
Cl -1.3221 0.7454 -2.6654
N -0.1422 2.0720 0.8404
H -1.3873 0.6099 0.0809
C -0.3478 0.6482 0.3997
C 0.3083 1.0722 -2.0092
C 0.0553 -2.0773 -0.0946

Structure: O=[N+]([O-])[C@@H]1CCC=C[C@H]1CCl